## Bond dissociation enthalpy by substituent (calculated, isolated molecules, 298.15 K, ±0.6 kcal/mol)

substituent      molecule                        product                                  bond dissociation enthalpy (kcal/mol)
methylsulfonyl   COC(=O)COC(=O)C(N)S(C)(=O)=O    COC(=O)[CH]OC(=O)C(N)S(C)(=O)=O + [H]    93.1
isopropyl        COC(=O)COC(=O)C(N)C(C)C         COC(=O)[CH]OC(=O)C(N)C(C)C + [H]         93.2
ethynyl          C#CC(N)C(=O)OCC(=O)OC           C#CC(N)C(=O)O[CH]C(=O)OC + [H]           93.3
tert-butyl       COC(=O)COC(=O)C(N)C(C)(C)C      COC(=O)[CH]OC(=O)C(N)C(C)(C)C + [H]      93.4
mercapto         COC(=O)COC(=O)C(N)S             COC(=O)[CH]OC(=O)C(N)S + [H]             93.5
methyl           COC(=O)COC(=O)C(C)N             COC(=O)[CH]OC(=O)C(C)N + [H]             93.6
carboxy          COC(=O)COC(=O)C(N)C(=O)O        COC(=O)[CH]OC(=O)C(N)C(=O)O + [H]        93.9
methylthio       COC(=O)COC(=O)C(N)SC            COC(=O)[CH]OC(=O)C(N)SC + [H]            93.9
fluoro           COC(=O)COC(=O)C(N)F             COC(=O)[CH]OC(=O)C(N)F + [H]             93.9
nitro            COC(=O)COC(=O)C(N)[N+](=O)[O-]  COC(=O)[CH]OC(=O)C(N)[N+](=O)[O-] + [H]  94.0
cyclopropyl      COC(=O)COC(=O)C(N)C1CC1         COC(=O)[CH]OC(=O)C(N)C1CC1 + [H]         94.1
chloro           COC(=O)COC(=O)C(N)Cl            COC(=O)[CH]OC(=O)C(N)Cl + [H]            94.1
methoxy          COC(=O)COC(=O)C(N)OC            COC(=O)[CH]OC(=O)C(N)OC + [H]            94.1
aminomethyl      COC(=O)COC(=O)C(N)CN            COC(=O)[CH]OC(=O)C(N)CN + [H]            94.1
acetoxy          COC(=O)COC(=O)C(N)OC(C)=O       COC(=O)[CH]OC(=O)C(N)OC(C)=O + [H]       94.3
ethyl            CCC(N)C(=O)OCC(=O)OC            CCC(N)C(=O)O[CH]C(=O)OC + [H]            94.3
trifluoromethyl  COC(=O)COC(=O)C(N)C(F)(F)F      COC(=O)[CH]OC(=O)C(N)C(F)(F)F + [H]      94.3
amino            COC(=O)COC(=O)C(N)N             COC(=O)[CH]OC(=O)C(N)N + [H]             94.4
methoxycarbonyl  COC(=O)COC(=O)C(N)C(=O)OC       COC(=O)[CH]OC(=O)C(N)C(=O)OC + [H]       94.4
carbamoyl        COC(=O)COC(=O)C(N)C(N)=O        COC(=O)[CH]OC(=O)C(N)C(N)=O + [H]        94.5
hydroxy          COC(=O)COC(=O)C(N)O             COC(=O)[CH]OC(=O)C(N)O + [H]             94.7
formyl           COC(=O)COC(=O)C(N)C=O           COC(=O)[CH]OC(=O)C(N)C=O + [H]           94.7
H                COC(=O)COC(=O)CN                COC(=O)[CH]OC(=O)CN + [H]                94.8
acetamido        COC(=O)COC(=O)C(N)NC(C)=O       COC(=O)[CH]OC(=O)C(N)NC(C)=O + [H]       94.9
phenyl           COC(=O)COC(=O)C(N)c1ccccc1      COC(=O)[CH]OC(=O)C(N)c1ccccc1 + [H]      94.9
vinyl            C=CC(N)C(=O)OCC(=O)OC           C=CC(N)C(=O)O[CH]C(=O)OC + [H]           95.0
dimethylamino    COC(=O)COC(=O)C(N)N(C)C         COC(=O)[CH]OC(=O)C(N)N(C)C + [H]         95.3
benzyl           COC(=O)COC(=O)C(N)Cc1ccccc1     COC(=O)[CH]OC(=O)C(N)Cc1ccccc1 + [H]     95.4
cyano            COC(=O)COC(=O)C(N)C#N           COC(=O)[CH]OC(=O)C(N)C#N + [H]           95.5
hydroxymethyl    COC(=O)COC(=O)C(N)CO            COC(=O)[CH]OC(=O)C(N)CO + [H]            95.6
acetyl           COC(=O)COC(=O)C(N)C(C)=O        COC(=O)[CH]OC(=O)C(N)C(C)=O + [H]        95.6
bromo            COC(=O)COC(=O)C(N)Br            COC(=O)[CH]OC(=O)C(N)Br + [H]            97.3